# Enthalpies of isomers, calculated (isolated molecules, 298.15 K)

## C12H16 (±0.5 kcal/mol)

isomer,ΔH relative to the lowest isomer listed (kcal/mol)
CC[C@H]1C[C@@H]1Cc1ccccc1,10.9
C#C/C=C/C=C/C=C/C(C)(C)C,59.1
CC[C@H]1CC[C@@H]1c1ccccc1,8.0
C=CCC(C)(C)c1ccccc1,5.2
C=C(C)c1cccc(C(C)C)c1,0.0

## C12H22N2 (±0.2 kcal/mol)

isomer,ΔH relative to the lowest isomer listed (kcal/mol)
C1CC[C@]23CCNC[C@@H]2CC[C@H]3NC1,15.8
C1CC[C@]23CCNC[C@H]2CC[C@@H]3NC1,0.0
C1CC[C@]23CCNC[C@@H]2CC[C@@H]3NC1,6.5
C1CC[C@]23CCNC[C@H]2CC[C@H]3NC1,2.5

## C9H16OS (±0.2 kcal/mol)

isomer,ΔH relative to the lowest isomer listed (kcal/mol)
CC(C)(C)[C@H]1CC[C@@H](S)C1=O,0.0
CC(C)(C)[C@H]1CC[C@H](S)C1=O,0.3

## C12H22O (±0.2 kcal/mol)

isomer,ΔH relative to the lowest isomer listed (kcal/mol)
CC(C)(C)[C@H]1CCC=C[C@@H]1CCO,0.0
CC(C)(C)[C@H]1CCC=C[C@H]1CCO,1.2